# Computed electron affinities of radicals (isolated molecules, 298.15 K, from a machine-learned potential, ±0.02 eV)

radical: anion, electron affinity (eV)
[O]c1cc(C=O)[nH]n1: O=Cc1cc([O-])n[nH]1, 2.542
[O]c1cc(C=O)n[nH]1: O=Cc1cc([O-])[nH]n1, 2.779
O=CC1=N[N]C(O)=C1: O=Cc1cc(O)[n-]n1, 3.346
O=CC1=CC(O)=N[N]1: O=Cc1cc(O)n[n-]1, 3.346
O=CC1=CC=N[N]1: O=Cc1ccn[n-]1, 3.741